# Bond lengths and angles (calculated, gas phase, atoms numbered as in the SMILES, hydrogens last)

## OB(O)N1CCC[C@H]2OC[C@@H](/N=C/C3CNC3)[C@@H]21

bond: length (Å)
O1-B2: 1.375
B2-O3: 1.376
B2-N4: 1.419
N4-C5: 1.465
C5-C6: 1.525
C6-C7: 1.529
C7-C8: 1.503
C8-O9: 1.416
O9-C10: 1.427
C10-C11: 1.547
C11-N12: 1.453
N12=C13: 1.272
C13-C14: 1.493
C14-C15: 1.538
C15-N16: 1.483
N16-C17: 1.478
C11-C18: 1.524
C18-N4: 1.446
C18-C8: 1.526
C17-C14: 1.546
O1-H19: 0.959
O3-H20: 0.957
C5-H21: 1.085
C5-H22: 1.098
C6-H23: 1.090
C6-H24: 1.092
C7-H25: 1.093
C7-H26: 1.090
C8-H27: 1.101
C10-H28: 1.090
C10-H29: 1.092
C11-H30: 1.096
C13-H31: 1.098
C14-H32: 1.090
C15-H33: 1.093
C15-H34: 1.086
N16-H35: 1.010
C17-H36: 1.090
C17-H37: 1.093
C18-H38: 1.100

angle: value (degrees)
O1-B2-O3: 116.8
O1-B2-N4: 125.3
O3-B2-N4: 117.8
B2-N4-C5: 120.0
B2-N4-C18: 128.5
C5-N4-C18: 110.6
N4-C5-C6: 113.1
C5-C6-C7: 111.3
C6-C7-C8: 106.6
C7-C8-O9: 113.8
C7-C8-C18: 112.2
O9-C8-C18: 103.8
C8-O9-C10: 106.6
O9-C10-C11: 107.7

## OB(O)N[C@H](Cc1ccn[nH]1)C(F)F

bond: length (Å)
O1-B2: 1.369
B2-O3: 1.369
B2-N4: 1.422
N4-C5: 1.440
C5-C6: 1.537
C6-C7: 1.489
C7:C8: 1.383
C8:C9: 1.410
C9:N10: 1.328
N10:N11: 1.345
C5-C12: 1.514
C12-F13: 1.356
C12-F14: 1.363
N11:C7: 1.352
O1-H15: 0.958
O3-H16: 0.960
N4-H17: 1.006
C5-H18: 1.093
C6-H19: 1.091
C6-H20: 1.089
C8-H21: 1.076
C9-H22: 1.076
N11-H23: 1.004
C12-H24: 1.088

angle: value (degrees)
O1-B2-O3: 119.0
O1-B2-N4: 116.9
O3-B2-N4: 124.1
B2-N4-C5: 126.5
N4-C5-C6: 113.6
N4-C5-C12: 108.7
C6-C5-C12: 111.3
C5-C6-C7: 110.2
C6-C7-C8: 131.5
C6-C7-N11: 122.8
C8-C7-N11: 105.5
C7-C8-C9: 104.8
C8-C9-N10: 111.8
C9-N10-N11: 104.0

## OB(O)N[C@H]1CCCCN1

bond: length (Å)
O1-B2: 1.365
B2-O3: 1.372
B2-N4: 1.426
N4-C5: 1.441
C5-C6: 1.522
C6-C7: 1.525
C7-C8: 1.525
C8-C9: 1.524
C9-N10: 1.464
N10-C5: 1.468
O1-H11: 0.972
O3-H12: 0.958
N4-H13: 1.005
C5-H14: 1.099
C6-H15: 1.092
C6-H16: 1.094
C7-H17: 1.094
C7-H18: 1.090
C8-H19: 1.094
C8-H20: 1.091
C9-H21: 1.093
C9-H22: 1.089
N10-H23: 1.016

angle: value (degrees)
O1-B2-O3: 120.2
O1-B2-N4: 121.8
O3-B2-N4: 118.0
B2-N4-C5: 124.1
N4-C5-C6: 111.2
N4-C5-N10: 108.7
C6-C5-N10: 112.6
C5-C6-C7: 110.6
C6-C7-C8: 110.7
C7-C8-C9: 110.4
C8-C9-N10: 113.0
C9-N10-C5: 111.7